## Electron affinities of radicals, calculated (gas phase, 298.15 K, from a machine-learned potential, ±0.5 kcal/mol)

radical,anion,electron affinity (kcal/mol)
CN1CC[N]C1,CN1CC[N-]C1,17.2
CN1CCCC([N+](=O)[O-])C1(C)C=N[O],CN1CCCC([N+](=O)[O-])C1(C)C=N[O-],44.2